**Computed geometry and vibrations of Cc1cccc(OC[N+](=O)[O-])c1, C8H9NO3 (gas phase, Å, at the energy minimum)**

Harmonic vibrations (cm^-1): 32, 36, 46, 72, 188, 216, 229, 325, 359, 392, 447, 523, 528, 567, 577, 597, 699, 718, 740, 794, 859, 902, 904, 930, 990, 1016, 1025, 1064, 1107, 1118, 1156, 1180, 1224, 1283, 1298, 1329, 1356, 1379, 1407, 1419, 1468, 1496, 1497, 1510, 1534, 1637, 1646, 1658, 3042, 3093, 3109, 3132, 3172, 3184, 3186, 3200, 3216
Zero-point energy: 430 kJ/mol
Entropy at 298.15 K (vibrations below 60 cm^-1 counted as 60): 439.3 J/(mol K)
Rotational constants (GHz): 1.663, 0.622, 0.500

21
Cc1cccc(OC[N+](=O)[O-])c1 C8H9NO3
C 1.47 1.35 0.67
C 1.42 -2.23 0.51
C -1.20 0.99 -0.10
H -1.36 3.12 0.08
C 0.63 2.44 0.55
C -0.34 -0.11 0.03
C -2.62 0.79 -0.54
H 0.47 -2.40 1.02
H -3.23 1.65 -0.28
H -2.67 0.66 -1.62
C 0.97 0.08 0.41
H 2.50 1.46 0.97
H -3.05 -0.10 -0.08
H 2.19 -2.90 0.88
H -0.74 -1.09 -0.20
O 0.60 -3.77 -1.02
O 1.89 -0.95 0.57
N 1.18 -2.69 -0.92
O 1.58 -2.00 -1.84
H 1.00 3.43 0.75
C -0.70 2.26 0.17